**Calculated electron affinities of radicals (gas phase, 298.15 K, ±2 kJ/mol)**

radical: anion | electron affinity (kJ/mol)
[S]CC=CCBr: [S-]CC=CCBr | 230.2
[C]#Cc1ccc2cccc(C(=O)O)c2c1: [C-]#Cc1ccc2cccc(C(=O)O)c2c1 | 324.3
C#Cc1ccc2cccc(C([O])=O)c2c1: C#Cc1ccc2cccc(C(=O)[O-])c2c1 | 363.1
[CH2]C(=O)NC1CCCCC1C(F)(F)F: [CH2-]C(=O)NC1CCCCC1C(F)(F)F | 164.5
CC(=O)[N]C1CCCCC1C(F)(F)F: CC(=O)[N-]C1CCCCC1C(F)(F)F | 284.8
[C]#CC1CC(N)OC1=O: [C-]#CC1CC(N)OC1=O | 328.4
C#C[C]1CC(N)OC1=O: C#C[C-]1CC(N)OC1=O | 206.6